Geometry (calculated, isolated molecules, Å, at the energy minimum):

20
C7H10O3
C -3.503 0.052 1.774
H -0.567 2.009 -0.400
H 2.176 0.411 0.588
H -3.765 0.331 2.787
O 0.066 -0.230 -1.886
H 4.444 -0.575 0.118
H -0.897 -0.295 -1.799
H -3.465 -1.029 1.668
C -1.717 0.421 0.324
C 1.827 -0.015 -0.343
C 2.759 -0.787 -1.140
C -0.371 1.068 0.125
H 4.700 -1.573 -1.416
H -4.215 0.459 1.062
C 0.556 0.223 -0.703
H 2.375 -1.210 -2.059
O -2.201 0.614 1.548
O -2.313 -0.184 -0.541
H 0.076 1.302 1.085
C 4.036 -0.991 -0.794

Structure: C=C/C=C(\O)CC(=O)OC

26
C9H16O
H -3.588 1.813 1.978
C -0.318 1.413 -0.398
H 3.068 -0.687 0.429
H 2.794 0.447 -0.901
H -1.532 2.597 0.824
H 2.149 0.796 0.700
C 2.344 -0.002 -0.014
C 0.440 -1.322 0.905
C -3.462 0.859 1.482
H 0.499 0.444 -2.064
H 0.314 3.198 -0.163
H -4.204 0.098 1.669
H 1.156 -1.960 1.425
H -0.835 -0.427 -1.322
H 0.515 -2.468 -1.590
C -2.421 0.631 0.670
H 2.102 -2.604 -0.829
H -2.330 -0.341 0.203
C 0.062 0.153 -1.106
C -1.399 1.615 0.377
H -0.440 -1.925 0.675
C 1.067 -0.759 -0.368
O 0.591 2.408 -0.635
H 0.137 -0.526 1.585
C 1.411 -1.911 -1.309
H 1.881 -1.542 -2.222

Structure: C=C/C=C(/O)CC(C)(C)C

26
C9H16O
H 3.313 0.915 2.895
C -0.637 -0.154 -1.423
H -1.049 -0.466 2.562
H 2.796 0.056 4.449
H 1.653 1.167 1.024
H -0.310 1.348 -2.959
H -1.657 -1.967 -1.991
C -1.014 0.547 -2.727
H -2.013 0.980 -2.662
C -0.661 0.913 -0.307
H -1.006 -0.161 -3.556
H 1.064 -1.265 -0.649
C 0.763 -0.746 -1.559
H -1.386 -1.827 -0.250
H 0.605 -0.325 3.558
C 2.545 0.401 3.457
H 0.792 -1.459 -2.384
C -0.290 0.447 1.062
H 1.500 0.034 -1.761
C -1.641 -1.271 -1.150
C 1.326 0.200 2.938
O -1.326 -0.190 1.684
H -1.665 1.343 -0.259
H 0.026 1.713 -0.589
H -2.647 -0.869 -1.021
C 0.920 0.638 1.619

Structure: C=C/C=C(\O)CC(C)(C)C

23
C8H14O
H 1.525 -1.619 -0.639
H 0.130 0.988 -1.353
H 2.199 -0.741 -2.865
H -1.407 1.531 0.305
C -2.607 0.205 1.532
H 3.520 -0.572 -1.708
C -3.267 1.146 2.222
H -2.849 -0.831 1.749
C -0.895 -0.421 -0.161
C 0.136 -0.091 -1.186
C 2.013 0.137 0.481
C 1.551 -0.539 -0.803
H 3.024 -0.177 0.741
H -1.662 -1.956 0.685
O -1.011 -1.771 0.004
C -1.606 0.492 0.525
H -0.145 -0.573 -2.127
H 2.021 1.222 0.357
H 2.548 0.831 -2.145
H 1.356 -0.098 1.317
H -3.075 2.197 2.054
C 2.510 -0.242 -1.947
H -4.007 0.884 2.963

Structure: C=C/C=C(\O)CC(C)C

20
C7H12O
C -0.800 -0.295 2.343
H -1.880 -0.298 2.220
H -2.266 -0.506 0.325
C -0.324 -0.076 3.576
C 0.820 1.529 -1.763
H 1.505 -1.028 -0.909
H 0.985 -0.099 -3.162
H 0.740 -0.062 3.767
O -1.721 -0.681 -0.446
H 0.199 1.840 -0.924
H -0.657 0.240 -2.653
C 0.373 0.179 -2.303
C 0.033 -0.528 1.180
H 0.195 -1.887 -1.717
C 0.476 -0.937 -1.259
H 0.760 2.298 -2.531
H -0.986 0.093 4.412
H 1.852 1.484 -1.411
C -0.407 -0.706 -0.079
H 1.103 -0.559 1.334

Structure: C=C/C=C(\O)CCC

21
C7H12O2
H 1.824 -1.078 0.961
O 2.098 0.483 2.194
H -2.098 -1.611 0.366
H 2.511 1.349 2.205
C 2.260 -0.083 0.890
H 0.092 1.832 0.955
H -2.984 -1.005 -3.254
C 1.556 0.726 -0.184
H -3.331 -2.057 -1.775
H 2.108 1.652 -0.369
H 0.219 0.020 2.296
H 1.583 0.149 -1.110
C 0.104 1.081 0.162
C -1.585 -0.789 -0.118
O -0.546 -0.445 1.933
H -1.373 0.281 -2.002
C -2.785 -1.236 -2.219
C -0.713 -0.087 0.627
C -1.895 -0.529 -1.507
H 3.320 -0.194 0.657
H -0.363 1.540 -0.706

Structure: C=C/C=C(/O)CCCO